Conformers of COC(=O)C[C@H](O)[C@@H](O)F, computed (gas phase, atoms numbered as in the SMILES, hydrogens last, ±0.4 kJ/mol):

conformer,shape,ΔE (kJ/mol)
1,C1-O2-C3-O4 1°; O2-C3-C5-C6 -165°; C3-C5-C6-O7 -60°; C5-C6-O7-H17 58°; C5-C6-C8-O9 76°; hydrogen bond O7-H···O4 2.01 Å; hydrogen bond O9-H···O7 2.07 Å,0.0
2,C1-O2-C3-O4 2°; O2-C3-C5-C6 137°; C3-C5-C6-O7 53°; C5-C6-O7-H17 -39°; C5-C6-C8-O9 -64°; hydrogen bond O7-H···O4 1.92 Å,7.2
3,C1-O2-C3-O4 1°; O2-C3-C5-C6 -162°; C3-C5-C6-O7 -62°; C5-C6-O7-H17 59°; C5-C6-C8-O9 172°; hydrogen bond O7-H···O4 2.03 Å; hydrogen bond O9-H···O7 2.10 Å,8.5
4,C1-O2-C3-O4 -2°; O2-C3-C5-C6 -51°; C3-C5-C6-O7 -60°; C5-C6-O7-H17 169°; C5-C6-C8-O9 66°; hydrogen bond O9-H···O7 2.22 Å,8.5
5,C1-O2-C3-O4 -1°; O2-C3-C5-C6 175°; C3-C5-C6-O7 -174°; C5-C6-O7-H17 174°; C5-C6-C8-O9 -88°; hydrogen bond O9-H···O4 1.81 Å,10.6